## Calculated conformers (gas phase, atoms numbered as in the SMILES, hydrogens last, ±0.1 kcal/mol)

### CSc1cc(Cl)cc(S/C=C(/CCO)c2cnon2)n1

conformer,shape,relative energy (kcal/mol)
1,C1-S2-C3-C4 -180°; C7-C8-S9-C10 175°; C8-S9-C10-C11 168°; C10-C11-C12-C13 97°; C11-C12-C13-O14 -68°,0.00
2,C1-S2-C3-C4 -179°; C7-C8-S9-C10 -176°; C8-S9-C10-C11 -176°; C10-C11-C12-C13 -100°; C11-C12-C13-O14 -180°,1.77
3,C1-S2-C3-C4 -180°; C7-C8-S9-C10 -152°; C8-S9-C10-C11 -101°; C10-C11-C12-C13 -126°; C11-C12-C13-O14 -104°; hydrogen bond O14-H···N19 2.08 Å,2.83

### CSc1cc(Cl)cc(S/C=C(\CCO)c2cnon2)n1

conformer,shape,relative energy (kcal/mol)
1,C1-S2-C3-C4 178°; C7-C8-S9-C10 -176°; C8-S9-C10-C11 -170°; C10-C11-C12-C13 -89°; C11-C12-C13-O14 -54°,0.00
2,C1-S2-C3-C4 179°; C7-C8-S9-C10 -179°; C8-S9-C10-C11 -175°; C10-C11-C12-C13 -93°; C11-C12-C13-O14 -180°,0.62
3,C1-S2-C3-C4 -180°; C7-C8-S9-C10 -177°; C8-S9-C10-C11 -174°; C10-C11-C12-C13 -102°; C11-C12-C13-O14 -90°; hydrogen bond O14-H···N19 2.02 Å,0.65
4,C1-S2-C3-C4 178°; C7-C8-S9-C10 -179°; C8-S9-C10-C11 -173°; C10-C11-C12-C13 -95°; C11-C12-C13-O14 -176°,2.10

### CC(=O)N[C@H](N)OC(=O)c1cnn(C#N)c1C(N)=O

conformer,shape,relative energy (kcal/mol)
1,C1-C2-N4-C5 171°; C2-N4-C5-N6 50°; N4-C5-N6-H25 179°; N4-C5-O7-C8 -70°; C5-O7-C8-O9 1°; hydrogen bond N6-H···O3 2.09 Å; hydrogen bond N18-H···O9 1.81 Å,0.00
2,C1-C2-N4-C5 174°; C2-N4-C5-N6 -161°; N4-C5-N6-H25 -70°; N4-C5-O7-C8 -160°; C5-O7-C8-O9 -6°; hydrogen bond N18-H···O9 1.81 Å,0.36
3,C1-C2-N4-C5 169°; C2-N4-C5-N6 -167°; N4-C5-N6-H25 170°; N4-C5-O7-C8 -165°; C5-O7-C8-O9 -7°; hydrogen bond N18-H···O3 2.08 Å,0.87
4,C1-C2-N4-C5 -172°; C2-N4-C5-N6 -158°; N4-C5-N6-H25 55°; N4-C5-O7-C8 -166°; C5-O7-C8-O9 -5°; hydrogen bond N18-H···O9 1.81 Å,1.13
5,C1-C2-N4-C5 -174°; C2-N4-C5-N6 -140°; N4-C5-N6-H25 -41°; N4-C5-O7-C8 65°; C5-O7-C8-O9 -2°; hydrogen bond N18-H···O9 1.81 Å,2.33

### COC(=O)CC(=N)OCCC(C)=O

conformer,shape,relative energy (kcal/mol)
1,C1-O2-C3-O4 0°; O2-C3-C5-C6 -178°; C3-C5-C6-N7 1°; C5-C6-O8-C9 -177°; C6-O8-C9-C10 -80°; hydrogen bond N7-H···O4 2.05 Å,0.00
2,C1-O2-C3-O4 0°; O2-C3-C5-C6 178°; C3-C5-C6-N7 -3°; C5-C6-O8-C9 175°; C6-O8-C9-C10 -178°; hydrogen bond N7-H···O4 2.06 Å,0.26
3,C1-O2-C3-O4 0°; O2-C3-C5-C6 -161°; C3-C5-C6-N7 -112°; C5-C6-O8-C9 -174°; C6-O8-C9-C10 171°,0.30
4,C1-O2-C3-O4 0°; O2-C3-C5-C6 179°; C3-C5-C6-N7 0°; C5-C6-O8-C9 -180°; C6-O8-C9-C10 -179°; hydrogen bond N7-H···O4 2.06 Å,0.77
5,C1-O2-C3-O4 1°; O2-C3-C5-C6 -164°; C3-C5-C6-N7 -106°; C5-C6-O8-C9 -174°; C6-O8-C9-C10 -81°,1.61

### C=C[C@H](c1ccc(N)cc1)[S@@](C)=O

conformer,shape,relative energy (kcal/mol)
1,C1-C2-C3-C4 -8°; C2-C3-C4-C5 118°; C6-C7-N8-H20 -157°; C2-C3-S11-C12 -168°,0.00
2,C1-C2-C3-C4 -148°; C2-C3-C4-C5 -58°; C6-C7-N8-H20 27°; C2-C3-S11-C12 -174°,0.77
3,C1-C2-C3-C4 -125°; C2-C3-C4-C5 -59°; C6-C7-N8-H20 -156°; C2-C3-S11-C12 -64°,0.98
4,C1-C2-C3-C4 -141°; C2-C3-C4-C5 -20°; C6-C7-N8-H20 -156°; C2-C3-S11-C12 69°,1.11
5,C1-C2-C3-C4 125°; C2-C3-C4-C5 127°; C6-C7-N8-H20 -157°; C2-C3-S11-C12 -177°,2.00

### C=C/C=C(/Cc1ccccc1)C(=O)[N+](=O)[O-]

conformer,shape,relative energy (kcal/mol)
1,C1-C2-C3-C4 180°; C3-C4-C5-C6 128°; C4-C5-C6-C7 125°; C3-C4-C12-O13 -22°; C4-C12-N14-O15 -47°,0.00
2,C1-C2-C3-C4 179°; C3-C4-C5-C6 -1°; C4-C5-C6-C7 90°; C3-C4-C12-O13 0°; C4-C12-N14-O15 90°,0.11
3,C1-C2-C3-C4 -179°; C3-C4-C5-C6 -118°; C4-C5-C6-C7 60°; C3-C4-C12-O13 -154°; C4-C12-N14-O15 -123°,1.38